Bond dissociation enthalpy by substituent, computed (isolated molecules, 298.15 K, machine-learned potential, ±2 kJ/mol)

substituent      molecule             product                       bond dissociation enthalpy (kJ/mol)
amino            NCC#CCBr             N[CH]C#CCBr + [H]             335
ethynyl          C#CCC#CCBr           C#C[CH]C#CCBr + [H]           336
methoxy          COCC#CCBr            CO[CH]C#CCBr + [H]            345
hydroxy          OCC#CCBr             O[CH]C#CCBr + [H]             345
methoxycarbonyl  COC(=O)CC#CCBr       COC(=O)[CH]C#CCBr + [H]       356
chloro           ClCC#CCBr            Cl[CH]C#CCBr + [H]            361
nitro            O=[N+]([O-])CC#CCBr  O=[N+]([O-])[CH]C#CCBr + [H]  362
carbamoyl        NC(=O)CC#CCBr        NC(=O)[CH]C#CCBr + [H]        363
isopropyl        CC(C)CC#CCBr         CC(C)[CH]C#CCBr + [H]         373
tert-butyl       CC(C)(C)CC#CCBr      CC(C)(C)[CH]C#CCBr + [H]      374
hydroxymethyl    OCCC#CCBr            OC[CH]C#CCBr + [H]            377
trifluoromethyl  FC(F)(F)CC#CCBr      FC(F)(F)[CH]C#CCBr + [H]      382

substituent      molecule               product                       bond dissociation enthalpy (kJ/mol)
methylthio       CSCC(O)COC(C)=O        CSC[CH]COC(C)=O + [OH]        397
trifluoromethyl  CC(=O)OCC(O)CC(F)(F)F  CC(=O)OC[CH]CC(F)(F)F + [OH]  403
phenyl           CC(=O)OCC(O)Cc1ccccc1  CC(=O)OC[CH]Cc1ccccc1 + [OH]  404
cyclopropyl      CC(=O)OCC(O)CC1CC1     CC(=O)OC[CH]CC1CC1 + [OH]     406
hydroxymethyl    CC(=O)OCC(O)CCO        CC(=O)OC[CH]CCO + [OH]        407
methyl           CCC(O)COC(C)=O         CC[CH]COC(C)=O + [OH]         407
mercapto         CC(=O)OCC(O)CS         CC(=O)OC[CH]CS + [OH]         407
carboxy          CC(=O)OCC(O)CC(=O)O    CC(=O)OC[CH]CC(=O)O + [OH]    408
acetyl           CC(=O)CC(O)COC(C)=O    CC(=O)C[CH]COC(C)=O + [OH]    409
ethynyl          C#CCC(O)COC(C)=O       C#CC[CH]COC(C)=O + [OH]       410
fluoro           CC(=O)OCC(O)CF         CC(=O)OC[CH]CF + [OH]         410
cyano            CC(=O)OCC(O)CC#N       CC(=O)OC[CH]CC#N + [OH]       412